**Bond strengths (computed, isolated molecules, 298.15 K, machine-learned potential, ±2 kJ/mol)**

O=C(CF)OCO:

bond  radicals formed       bond dissociation enthalpy (kJ/mol)
C-C   O=[C]OCO + [CH2]F     383.2
C-F   [CH2]C(=O)OCO + [F]   435.0
C-O   O=[C]CF + [O]CO       411.6
C-O   [O]C(=O)CF + [CH2]O   396.3
C-O   [CH2]OC(=O)CF + [OH]  422.0
C-H   O=C([CH]F)OCO + [H]   390.9
C-H   O=C(CF)O[CH]O + [H]   412.1
O-H   [O]COC(=O)CF + [H]    450.0

O=C(CF)OCc1ccccc1:

bond  radicals formed             bond dissociation enthalpy (kJ/mol)
C-C   O=[C]OCc1ccccc1 + [CH2]F    379.4
C-F   [CH2]C(=O)OCc1ccccc1 + [F]  437.1
C-O   O=[C]CF + [O]Cc1ccccc1      416.8
C-O   [O]C(=O)CF + [CH2]c1ccccc1  328.7
C-C   [CH2]OC(=O)CF + [c]1ccccc1  428.2
C-H   O=C([CH]F)OCc1ccccc1 + [H]  391.6
C-H   O=C(CF)O[CH]c1ccccc1 + [H]  363.8
C-H   O=C(CF)OCc1[c]cccc1 + [H]   472.1
C-H   O=C(CF)OCc1c[c]ccc1 + [H]   471.9
C-H   O=C(CF)OCc1cc[c]cc1 + [H]   472.2

O=C(CN[N+](=O)[O-])OCF:

bond  radicals formed                   bond dissociation enthalpy (kJ/mol)
C-C   O=[C]OCF + [CH2]N[N+](=O)[O-]     361.7
C-N   [CH2]C(=O)OCF + [NH][N+](=O)[O-]  357.8
C-O   O=[C]CN[N+](=O)[O-] + [O]CF       400.2
C-O   [O]C(=O)CN[N+](=O)[O-] + [CH2]F   404.3
C-F   [CH2]OC(=O)CN[N+](=O)[O-] + [F]   482.0
C-H   O=C([CH]N[N+](=O)[O-])OCF + [H]   362.7
N-H   O=C(C[N][N+](=O)[O-])OCF + [H]    438.8
C-H   O=C(CN[N+](=O)[O-])O[CH]F + [H]   433.5
N-N   [NH]CC(=O)OCF + O=[N+][O-]        207.9